**Calculated acidities (isolated molecules, 298.15 K, ±2 kJ/mol)**

FC(F)(F)C1CNCCO1

| ion formed | atom | deprotonation enthalpy (kJ/mol) |
| --- | --- | --- |
| FC(F)(F)C1C[N-]CCO1 | N | 1582 |

C#Cc1c[nH]c(C(N)=O)n1

| ion formed | atom | deprotonation enthalpy (kJ/mol) |
| --- | --- | --- |
| C#Cc1c[n-]c(C(N)=O)n1 | N | 1405 |
| C#Cc1c[nH]c(C([NH-])=O)n1 | N | 1477 |
| [C-]#Cc1c[nH]c(C(N)=O)n1 | C | 1549 |

O=Cc1ccccc1OC(=O)c1ccc2cc[nH]c2c1

| ion formed | atom | deprotonation enthalpy (kJ/mol) |
| --- | --- | --- |
| O=Cc1ccccc1OC(=O)c1ccc2cc[n-]c2c1 | N | 1405 |

C=COC(=O)CS(C)=O

| ion formed | atom | deprotonation enthalpy (kJ/mol) |
| --- | --- | --- |
| C=COC(=O)[CH-]S(C)=O | C | 1428 |
| C=COC(=O)CS([CH2-])=O | C | 1534 |

CN(C)C1CCCC1S(C)(=O)=O

| ion formed | atom | deprotonation enthalpy (kJ/mol) |
| --- | --- | --- |
| CN(C)C1CCC[C-]1S(C)(=O)=O | C | 1530 |
| [CH2-]S(=O)(=O)C1CCCC1N(C)C | C | 1530 |

Oc1cccc(CCCl)c1

| ion formed | atom | deprotonation enthalpy (kJ/mol) |
| --- | --- | --- |
| [O-]c1cccc(CCCl)c1 | O | 1438 |

CS(=O)(=O)c1ccc(CCO)cc1C#CCl

| ion formed | atom | deprotonation enthalpy (kJ/mol) |
| --- | --- | --- |
| [CH2-]S(=O)(=O)c1ccc(CCO)cc1C#CCl | C | 1501 |
| CS(=O)(=O)c1ccc(CC[O-])cc1C#CCl | O | 1506 |